**Computed electron affinities of radicals (isolated molecules, 298.15 K, ±0.5 kcal/mol)**

radical: anion, electron affinity (kcal/mol)
CSc1cocc1C[NH]: CSc1cocc1C[NH-], 27.4